# Conformers, calculated (isolated molecules, atoms numbered as in the SMILES, hydrogens last, ±0.1 kcal/mol)

## CC(=O)NCN(C)C(=O)Cc1ccc(C#N)cc1

conformer: shape, relative energy (kcal/mol)
1: C1-C2-N4-C5 172°; C2-N4-C5-N6 -75°; N4-C5-N6-C7 112°; C5-N6-C8-O9 3°; N6-C8-C10-C11 73°, 0.00
2: C1-C2-N4-C5 -176°; C2-N4-C5-N6 94°; N4-C5-N6-C7 -72°; C5-N6-C8-O9 -166°; N6-C8-C10-C11 -77°, 0.75
3: C1-C2-N4-C5 -175°; C2-N4-C5-N6 77°; N4-C5-N6-C7 -99°; C5-N6-C8-O9 4°; N6-C8-C10-C11 177°, 1.01
4: C1-C2-N4-C5 -178°; C2-N4-C5-N6 98°; N4-C5-N6-C7 -78°; C5-N6-C8-O9 -178°; N6-C8-C10-C11 -68°, 1.16

## CC(=O)NCN(C)C(=O)Cc1ccccc1

1: C1-C2-N4-C5 -167°; C2-N4-C5-N6 75°; N4-C5-N6-C7 -99°; C5-N6-C8-O9 7°; N6-C8-C10-C11 78°, 0.00
2: C1-C2-N4-C5 -179°; C2-N4-C5-N6 96°; N4-C5-N6-C7 -72°; C5-N6-C8-O9 -166°; N6-C8-C10-C11 -75°, 0.02
3: C1-C2-N4-C5 172°; C2-N4-C5-N6 -79°; N4-C5-N6-C7 104°; C5-N6-C8-O9 1°; N6-C8-C10-C11 -87°, 0.02
4: C1-C2-N4-C5 169°; C2-N4-C5-N6 -68°; N4-C5-N6-C7 115°; C5-N6-C8-O9 -5°; N6-C8-C10-C11 -93°, 1.51
5: C1-C2-N4-C5 -176°; C2-N4-C5-N6 80°; N4-C5-N6-C7 -97°; C5-N6-C8-O9 4°; N6-C8-C10-C11 -176°, 2.02